Enthalpies of homolysis (computed, gas phase, 298.15 K, some bonds left out, from a machine-learned potential, ±1.9 kJ/mol)

CC(=O)CC(=O)Br

bond	radicals formed	enthalpy of homolysis (kJ/mol)
C-Br	CC(=O)C[C]=O + bromine atom, [Br]	285
C-C	acetyl radical, C[C]=O + [CH2]C(=O)Br	319
C-C	methyl radical, [CH3] + O=[C]CC(=O)Br	359
C-H	CC(=O)[CH]C(=O)Br + hydrogen atom, [H]	385
C-H	[CH2]C(=O)CC(=O)Br + hydrogen atom, [H]	402

CC(=O)CC(=O)C1CC1

bond	radicals formed	enthalpy of homolysis (kJ/mol)
C-C	acetyl radical, C[C]=O + [CH2]C(=O)C1CC1	322
C-C	[CH2]C(C)=O + O=[C]C1CC1	327
C-C	methyl radical, [CH3] + O=[C]CC(=O)C1CC1	357
C-H	CC(=O)[CH]C(=O)C1CC1 + hydrogen atom, [H]	383
C-H	[CH2]C(=O)CC(=O)C1CC1 + hydrogen atom, [H]	402
C-C	CC(=O)C[C]=O + [CH]1CC1	404
C-H	CC(=O)CC(=O)[C]1CC1 + hydrogen atom, [H]	440
C-H	CC(=O)CC(=O)C1[CH]C1 + hydrogen atom, [H]	459